Binding of pairs of molecules, calculated (gas phase, best geometry found, against the relaxed molecules far apart, ±0.4 kJ/mol)

| pair | energy gained on contact (kJ/mol) | closest contact |
| --- | --- | --- |
| BCCN with ClC(Cl)Cl | 34 | N···H 2.17 Å |

17
BCCN and ClC(Cl)Cl, energy gained on contact 34 kJ/mol
B -0.491 -0.970 1.366
C -0.699 0.580 1.415
C 0.410 1.455 0.852
N 0.497 1.293 -0.605
H 0.584 -1.436 1.134
H -1.347 -1.689 1.778
H -1.669 0.872 1.000
H -0.801 0.789 2.490
H 0.253 2.499 1.142
H 1.366 1.141 1.273
H -0.375 1.588 -1.028
H 1.210 1.906 -0.980
Cl 1.228 -2.999 -1.764
C 0.284 -1.528 -1.922
Cl -1.283 -1.700 -1.112
Cl 0.050 -1.101 -3.612
H 0.781 -0.699 -1.426